**Conformers (calculated, gas phase, atoms numbered as in the SMILES, hydrogens last, ±0.1 kcal/mol)**

**CC[C@@H]1CC[C@@]2(NN)CCN[C@H]12**

conformer,shape,ΔE (kcal/mol)
1,C1-C2-C3-C4 -69°; C5-C6-N7-N8 80°; C6-N7-N8-H24 -150°,0.00
2,C1-C2-C3-C4 -172°; C5-C6-N7-N8 79°; C6-N7-N8-H24 -150°,0.33
3,C1-C2-C3-C4 -68°; C5-C6-N7-N8 -163°; C6-N7-N8-H24 27°; hydrogen bond N8-H···N11 2.09 Å,1.30
4,C1-C2-C3-C4 -168°; C5-C6-N7-N8 73°; C6-N7-N8-H24 27°,1.46
5,C1-C2-C3-C4 -68°; C5-C6-N7-N8 75°; C6-N7-N8-H24 -154°,1.72

**CC[C@@H]1CC[C@]2(NN)CCN[C@H]12**

conformer,shape,ΔE (kcal/mol)
1,C1-C2-C3-C4 180°; C5-C6-N7-N8 178°; C6-N7-N8-H24 -87°,0.00
2,C1-C2-C3-C4 -63°; C5-C6-N7-N8 63°; C6-N7-N8-H24 31°,0.47
3,C1-C2-C3-C4 -63°; C5-C6-N7-N8 171°; C6-N7-N8-H24 148°,0.85
4,C1-C2-C3-C4 -66°; C5-C6-N7-N8 -66°; C6-N7-N8-H24 -84°,1.03
5,C1-C2-C3-C4 -179°; C5-C6-N7-N8 55°; C6-N7-N8-H24 -33°,1.06

**CC[C@@H]1CC[C@@]2(NOP(C)C)SC[C@@](F)([N+](=O)[O-])[C@@]12C(=O)O**

conformer,shape,ΔE (kcal/mol)
1,C1-C2-C3-C4 -67°; C5-C6-N7-O8 61°; C6-N7-O8-P9 -122°; N7-O8-P9-C10 169°; C13-C14-N16-O17 61°,0.00
2,C1-C2-C3-C4 -64°; C5-C6-N7-O8 -173°; C6-N7-O8-P9 -130°; N7-O8-P9-C10 -180°; C13-C14-N16-O17 -152°; hydrogen bond N7-H···O21 2.12 Å; hydrogen bond O22-H···O17 1.90 Å,0.31
3,C1-C2-C3-C4 -67°; C5-C6-N7-O8 61°; C6-N7-O8-P9 -149°; N7-O8-P9-C10 89°; C13-C14-N16-O17 61°,0.70
4,C1-C2-C3-C4 -68°; C5-C6-N7-O8 59°; C6-N7-O8-P9 152°; N7-O8-P9-C10 179°; C13-C14-N16-O17 63°; hydrogen bond N7-H···O21 2.18 Å,1.57
5,C1-C2-C3-C4 46°; C5-C6-N7-O8 60°; C6-N7-O8-P9 144°; N7-O8-P9-C10 51°; C13-C14-N16-O17 -115°,5.19

**CC[C@@H]1CC[C@@]2(OC)CC[C@@H](C(C)(C)C)C[C@@H]2C1**

conformer,shape,ΔE (kcal/mol)
1,C1-C2-C3-C4 -65°; C5-C6-O7-C8 61°; C10-C11-C12-C13 80°; C2 on C3 equatorial; O7 on C6 axial; C9 on C6 equatorial; C16 on C17 equatorial; C5 on C6 equatorial; O7 on C6 axial; C12 on C11 axial; C18 on C17 equatorial,0.00
2,C1-C2-C3-C4 -63°; C5-C6-O7-C8 62°; C10-C11-C12-C13 -170°; C2 on C3 equatorial; O7 on C6 axial; C9 on C6 equatorial; C16 on C17 equatorial; C5 on C6 equatorial; O7 on C6 axial; C12 on C11 axial; C18 on C17 equatorial,0.26
3,C1-C2-C3-C4 -64°; C5-C6-O7-C8 51°; C10-C11-C12-C13 175°,0.56
4,C1-C2-C3-C4 63°; C5-C6-O7-C8 62°; C10-C11-C12-C13 -169°; C2 on C3 equatorial; O7 on C6 axial; C9 on C6 equatorial; C16 on C17 equatorial; C5 on C6 equatorial; O7 on C6 axial; C12 on C11 axial; C18 on C17 equatorial,1.02
5,C1-C2-C3-C4 62°; C5-C6-O7-C8 51°; C10-C11-C12-C13 175°,1.35

**CC[C@@H]1CC[C@@]2(OC)CC[C@@H](C(C)(C)C)C[C@H]2C1**

conformer,shape,ΔE (kcal/mol)
1,C1-C2-C3-C4 -174°; C5-C6-O7-C8 62°; C10-C11-C12-C13 62°; C2 on C3 equatorial; O7 on C6 axial; C9 on C6 equatorial; C16 on C17 axial; C5 on C6 axial; O7 on C6 equatorial; C12 on C11 equatorial; C18 on C17 equatorial,0.00
2,C1-C2-C3-C4 -63°; C5-C6-O7-C8 -170°; C10-C11-C12-C13 -58°; C2 on C3 equatorial; O7 on C6 axial; C9 on C6 equatorial; C16 on C17 axial; C5 on C6 axial; O7 on C6 equatorial; C12 on C11 equatorial; C18 on C17 equatorial,0.54
3,C1-C2-C3-C4 -174°; C5-C6-O7-C8 49°; C10-C11-C12-C13 175°,4.95
4,C1-C2-C3-C4 -65°; C5-C6-O7-C8 49°; C10-C11-C12-C13 175°,4.97
5,C1-C2-C3-C4 -174°; C5-C6-O7-C8 -21°; C10-C11-C12-C13 -176°; C2 on C3 equatorial; O7 on C6 axial; C9 on C6 equatorial; C16 on C17 axial; C5 on C6 axial; O7 on C6 equatorial; C12 on C11 equatorial; C18 on C17 equatorial,5.75

**CC[C@@H]1CC[C@@]2(OC)CC[C@H](C(C)(C)C)C[C@H]2C1**

conformer,shape,ΔE (kcal/mol)
1,C1-C2-C3-C4 -173°; C5-C6-O7-C8 58°; C10-C11-C12-C13 -46°; C2 on C3 equatorial; O7 on C6 axial; C9 on C6 equatorial; C16 on C17 axial; C5 on C6 axial; O7 on C6 equatorial; C12 on C11 axial; C18 on C17 equatorial,0.00
2,C1-C2-C3-C4 -174°; C5-C6-O7-C8 57°; C10-C11-C12-C13 -175°,0.22
3,C1-C2-C3-C4 -62°; C5-C6-O7-C8 56°; C10-C11-C12-C13 66°,0.22
4,C1-C2-C3-C4 -57°; C5-C6-O7-C8 74°; C10-C11-C12-C13 60°,0.41
5,C1-C2-C3-C4 -178°; C5-C6-O7-C8 67°; C10-C11-C12-C13 -63°,0.89